**Conformers (computed, gas phase, atoms numbered as in the SMILES, hydrogens last, machine-learned potential, ±0.1 kcal/mol)**

NC(=O)CC(=O)F:

conformer,shape,relative energy (kcal/mol)
1,H8-N1-C2-O3 179°; N1-C2-C4-C5 1°; C2-C4-C5-O6 0°; hydrogen bond N1-H···O6 2.01 Å,0.00
2,H8-N1-C2-O3 -1°; N1-C2-C4-C5 159°; C2-C4-C5-O6 112°,3.08

CS(=O)(=O)CC(=C=O)C(N)=O:

conformer,shape,relative energy (kcal/mol)
1,C1-S2-C5-C6 -58°; S2-C5-C6-C7 106°; C5-C6-C9-N10 12°; C6-C9-N10-H17 31°; hydrogen bond N10-H···O3 2.00 Å,0.00
2,C1-S2-C5-C6 64°; S2-C5-C6-C7 69°; C5-C6-C9-N10 -174°; C6-C9-N10-H17 173°,0.03
3,C1-S2-C5-C6 -179°; S2-C5-C6-C7 95°; C5-C6-C9-N10 15°; C6-C9-N10-H17 174°; hydrogen bond N10-H···O3 2.03 Å,0.87
4,C1-S2-C5-C6 178°; S2-C5-C6-C7 73°; C5-C6-C9-N10 167°; C6-C9-N10-H17 -173°,2.21